# Enthalpies of isomers (calculated, gas phase, 298.15 K)

## C7H12F3NO (±0.01 eV)

isomer: ΔH relative to the lowest isomer listed (eV)
OC[C@H]1CCC[C@H](C(F)(F)F)N1: 0.141
OC[C@H]1CCC[C@@H](C(F)(F)F)N1: 0.000

## C13H15NO2 (±0.03 eV)

C=C[C@H](N/C=C\Oc1ccccc1)[C@H]1CO1: 2.815
C=C[C@H](N/C=C\[C@@H]1CO1)Oc1ccccc1: 2.547
C=C[C@H](N/C=C\C=O)c1ccc(OC)cc1: 1.407
C=C[C@H](N/C=C/c1ccccc1)OC(C)=O: 0.500
C=C[C@H](Cc1ccccc1)N/C=C\C(=O)O: 0.026
C=C[C@H](N/C=C\C(=O)O)c1ccc(C)cc1: 0.000